Isomers, computed (isolated molecules, 298.15 K, ±0.8 kJ/mol)

C5H9FOSi

| isomer | ΔH relative to the lowest isomer listed (kJ/mol) |
| --- | --- |
| C=CO[C@H](F)/C=C/[SiH3] | 0 |
| C=CO[C@H](F)/C=C\[SiH3] | 4 |

C7H13NO2

| isomer | ΔH relative to the lowest isomer listed (kJ/mol) |
| --- | --- |
| C=CO[C@H](/C=C\CN)OC | 6 |
| C=CO[C@H](/C=C/CN)OC | 0 |